Relaxed molecules: calculated positions (Å); atoms in no particular order

atom x y z
C1 -1.507 -0.142 2.810
H2 -1.277 -0.742 -1.406
H3 0.200 2.374 -0.780
H4 0.184 2.685 3.510
N5 3.286 0.172 -4.955
C6 -2.112 -1.161 -0.853
C7 2.139 -0.810 -1.792
H8 -1.514 1.164 4.520
C9 0.757 0.382 -0.215
H10 -2.526 -2.019 -1.379
S11 -1.553 -1.801 0.693
H12 -2.274 -0.813 3.165
N13 0.409 1.592 1.793
C14 -0.925 -0.379 1.568
C15 2.749 0.218 -3.930
C16 1.374 1.429 -2.304
O17 -2.706 -2.243 1.419
H18 -2.884 -0.421 -0.665
H19 2.699 -1.690 -2.070
C20 -1.095 0.955 3.547
C21 0.060 0.505 1.092
C22 2.078 0.277 -2.663
C23 0.728 1.480 -1.080
C24 1.477 -0.757 -0.572
H25 1.518 -1.602 0.097
O26 -0.483 -2.721 0.446
H27 1.344 2.271 -2.979
C28 -0.146 1.798 2.986

SMILES: CS(=O)(=O)c1cccnc1-c1ccc(C#N)cc1

---

atom x y z
C1 -0.635 -1.279 1.559
H2 0.024 -2.862 -0.683
H3 -2.096 2.135 -0.215
H4 -0.424 3.880 -1.901
H5 0.039 1.492 0.896
H6 -1.468 -1.844 1.972
C7 0.030 1.334 -0.185
H8 0.250 -0.224 -1.590
H9 1.255 2.034 -1.850
H10 2.476 -0.171 -0.528
C11 1.615 -0.580 -0.010
H12 -1.814 -0.511 -0.066
H13 -1.442 1.600 -1.775
C14 0.262 -0.138 -0.496
C15 -1.191 2.046 -0.811
H16 -0.391 3.965 -0.131
C17 1.805 -1.414 1.015
H18 1.796 2.757 -0.321
C19 -0.911 -2.310 -0.743
H20 -1.129 -2.096 -1.786
H21 0.577 -3.071 1.568
H22 2.816 -1.686 1.295
C23 -0.307 3.300 -0.989
C24 -0.859 -1.026 0.069
C25 0.680 -2.007 1.811
Cl26 -2.199 -3.421 -0.183
C27 0.932 2.386 -0.868
H28 0.925 -1.973 2.873
H29 -0.614 -0.314 2.071

SMILES: ClC[C@H]1CCC=C[C@@H]1C1CCC1

---

atom x y z
F1 2.110 0.609 0.705
O2 -0.801 -2.188 -0.585
N3 1.012 -0.701 -0.888
C4 -0.135 -1.229 -0.352
H5 0.890 1.429 -0.649
C6 1.012 0.500 -0.101
C7 -0.226 -0.034 0.640
N8 -1.464 0.757 0.462
H9 1.553 -0.970 -1.693
H10 -0.090 -0.256 1.691
O11 -1.611 1.305 -0.621
O12 -2.249 0.780 1.391

SMILES: O=C1N[C@H](F)[C@H]1[N+](=O)[O-]